**Electron affinities of radicals, computed (gas phase, 298.15 K, ±3 kJ/mol)**

radical	anion	electron affinity (kJ/mol)
CC(C)(C)N1CC(F)(O[CH]C(=O)OCS(C)(=O)=O)CS1	CC(C)(C)N1CC(F)(O[CH-]C(=O)OCS(C)(=O)=O)CS1	253.1
CC(C)(C)N1CC(F)(OCC(=O)O[CH]S(C)(=O)=O)CS1	CC(C)(C)N1CC(F)(OCC(=O)O[CH-]S(C)(=O)=O)CS1	253.2
[CH2]S(=O)(=O)COC(=O)COC1(F)CSN(C(C)(C)C)C1	[CH2-]S(=O)(=O)COC(=O)COC1(F)CSN(C(C)(C)C)C1	282.0
NC(=O)CC(=O)C(=O)[CH]CCO	NC(=O)CC(=O)C(=O)[CH-]CCO	315.1
COC[N]C(=O)c1cccc(C(=O)O)c1	COC[N-]C(=O)c1cccc(C(=O)O)c1	318.0
NC(=O)[CH]C(=O)C(=O)CCCO	NC(=O)[CH-]C(=O)C(=O)CCCO	320.8
[NH]C(=O)CC(=O)C(=O)CCCO	[NH-]C(=O)CC(=O)C(=O)CCCO	359.0
COCNC(=O)c1cccc(C([O])=O)c1	COCNC(=O)c1cccc(C(=O)[O-])c1	381.5